Computed electron affinities of radicals (isolated molecules, 298.15 K, ±0.5 kcal/mol):

radical: anion | electron affinity (kcal/mol)
NC(=O)[CH]O: NC(=O)[CH-]O | 23.7
[O]C=CF: [O-]C=CF | 41.9
[CH2]C(=O)c1nc(CC)c[nH]1: [CH2-]C(=O)c1nc(CC)c[nH]1 | 50.3
NC(=O)C[O]: NC(=O)C[O-] | 58.2
CCC1=C[N]C(C(C)=O)=N1: CCc1c[n-]c(C(C)=O)n1 | 71.1
[NH]C(=O)CO: [NH-]C(=O)CO | 75.4
[C]#Cc1cc(C2CC2)nc(C(C)C)n1: [C-]#Cc1cc(C2CC2)nc(C(C)C)n1 | 84.1
CC(C)(C)c1ncc(C([O])=O)cn1: CC(C)(C)c1ncc(C(=O)[O-])cn1 | 93.2
N#CC1=N[N]C(C(=O)O)=C1: N#Cc1cc(C(=O)O)[n-]n1 | 101.8
N#Cc1cc(C([O])=O)[nH]n1: N#Cc1cc(C(=O)[O-])[nH]n1 | 106.0